Distorted molecules: computed positions (Å), displacements from the relaxed shape (Å), forces (eV/Å, ±0.009) and work on the way back, half of force times distance (eV); atoms in the order of the SMILES, hydrogens last

## O=C(O)[C@@H](O)/C=C\CCO

Positions:
O1 1.138 1.299 -3.116
C2 0.446 1.785 -2.335
O3 -0.065 3.075 -2.170
C4 0.391 1.041 -0.865
O5 -0.505 1.676 -0.050
C6 -0.241 -0.270 -1.300
C7 -0.020 -1.492 -0.532
C8 0.792 -1.472 0.938
C9 -0.310 -1.313 2.100
O10 -0.847 -0.159 1.861
H11 -0.562 3.073 -1.460
H12 1.418 0.898 -0.632
H13 -0.719 1.225 0.704
H14 -0.824 -0.456 -2.041
H15 -0.627 -2.396 -0.688
H16 1.376 -0.532 1.011
H17 1.307 -2.340 0.970
H18 -0.964 -2.042 1.857
H19 0.399 -1.475 3.074
H20 -1.489 -0.046 2.561

Displacements:
O1 0.026 -0.107 0.090
C2 -0.049 -0.016 -0.078
O3 0.084 0.104 0.074
C4 0.001 0.046 0.103
O5 -0.093 -0.059 0.009
C6 -0.071 0.102 -0.046
C7 0.014 -0.077 -0.100
C8 0.103 -0.058 0.058
C9 -0.044 0.036 0.041
O10 0.056 -0.087 -0.174
H11 0.018 0.033 -0.083
H12 0.007 -0.011 -0.047
H13 -0.053 0.069 0.030
H14 -0.085 0.031 0.126
H15 -0.110 -0.050 0.019
H16 -0.005 0.041 0.056
H17 0.029 -0.013 -0.007
H18 0.048 0.101 -0.129
H19 0.113 -0.004 0.081
H20 0.103 0.001 -0.138

Forces:
O1 1.202 -0.319 -3.659
C2 -0.936 2.203 7.287
O3 4.420 -1.232 -7.709
C4 -2.537 -1.371 -4.616
O5 0.800 3.696 -2.210
C6 4.888 -4.670 8.001
C7 0.365 4.023 1.061
C8 -4.012 3.457 -2.218
C9 7.798 -3.330 -0.316
O10 -2.396 4.709 1.062
H11 -3.813 -0.230 5.845
H12 0.751 0.255 0.953
H13 -0.493 -2.256 2.756
H14 -3.627 -0.100 -4.956
H15 0.454 0.420 -0.303
H16 0.121 -0.913 -0.212
H17 1.942 -2.547 0.526
H18 -2.184 -3.026 0.455
H19 -2.306 0.530 -1.650
H20 -0.434 0.699 -0.095

Work:
O1 0.132
C2 0.279
O3 0.164
C4 0.271
O5 0.156
C6 0.596
C7 0.205
C8 0.371
C9 0.238
O10 0.364
H11 0.281
H12 0.021
H13 0.023
H14 0.160
H15 0.038
H16 0.025
H17 -0.043
H18 0.235
H19 0.198
H20 0.015

Sum of the work: 3.729 eV. Energy above the relaxed shape: 3.872 eV

## N#Cc1ccc(C/C=C\c2ccc(N)cc2)cc1

Positions:
N1 -0.418 -5.721 3.325
C2 -0.565 -4.889 2.531
C3 -0.745 -3.858 1.551
C4 -1.128 -2.578 1.945
C5 -1.298 -1.583 0.991
C6 -1.092 -1.846 -0.362
C7 -1.268 -0.806 -1.488
C8 -2.069 0.405 -1.013
C9 -1.629 1.617 -0.645
C10 -0.241 2.075 -0.498
C11 0.803 1.261 -0.046
C12 2.095 1.750 0.082
C13 2.391 3.076 -0.236
N14 3.701 3.550 -0.167
C15 1.354 3.904 -0.673
C16 0.065 3.409 -0.788
C17 -0.716 -3.137 -0.744
C18 -0.541 -4.139 0.197
H19 -1.289 -2.367 2.992
H20 -1.597 -0.590 1.300
H21 -0.234 -0.431 -1.705
H22 -1.674 -1.226 -2.305
H23 -3.142 0.256 -1.049
H24 -2.380 2.377 -0.458
H25 0.607 0.240 0.248
H26 2.883 1.098 0.440
H27 3.777 4.546 -0.045
H28 4.290 3.055 0.480
H29 1.562 4.938 -0.916
H30 -0.726 4.070 -1.119
H31 -0.560 -3.358 -1.791
H32 -0.249 -5.135 -0.104

Displacements:
N1 0.000 0.000 0.000
C2 0.000 0.000 0.000
C3 0.000 0.000 0.000
C4 0.000 0.000 0.000
C5 0.000 0.000 0.000
C6 0.000 0.000 0.000
C7 -0.036 -0.037 -0.071
C8 0.000 0.000 0.000
C9 0.000 0.000 0.000
C10 0.000 0.000 0.000
C11 0.000 0.000 0.000
C12 0.000 0.000 0.000
C13 0.000 0.000 0.000
N14 0.000 0.000 0.000
C15 0.000 0.000 0.000
C16 0.000 0.000 0.000
C17 0.000 0.000 0.000
C18 0.000 0.000 0.000
H19 0.000 0.000 0.000
H20 0.000 0.000 0.000
H21 0.000 0.000 0.000
H22 0.000 0.000 0.000
H23 0.000 0.000 0.000
H24 0.000 0.000 0.000
H25 0.000 0.000 0.000
H26 0.000 0.000 0.000
H27 0.000 0.000 0.000
H28 0.000 0.000 0.000
H29 0.000 0.000 0.000
H30 0.000 0.000 0.000
H31 0.000 0.000 0.000
H32 0.000 0.000 0.000

Forces:
N1 -0.003 0.018 -0.021
C2 -0.002 -0.020 0.026
C3 -0.010 -0.006 -0.033
C4 0.060 0.001 -0.029
C5 -0.019 0.183 -0.095
C6 -0.255 -0.092 -0.840
C7 2.471 2.608 4.499
C8 -0.124 -0.631 -0.667
C9 0.124 -0.116 -0.016
C10 0.016 0.005 -0.029
C11 -0.017 -0.012 -0.010
C12 0.038 0.003 -0.003
C13 -0.022 -0.002 0.000
N14 0.008 0.015 0.004
C15 0.021 0.002 0.010
C16 -0.014 0.032 -0.009
C17 0.017 -0.075 0.132
C18 0.035 -0.019 0.011
H19 -0.004 0.006 -0.008
H20 -0.017 -0.009 0.002
H21 -0.764 -0.412 -0.206
H22 -1.439 -1.471 -2.806
H23 -0.054 0.100 0.042
H24 -0.005 -0.059 0.057
H25 -0.017 -0.021 0.000
H26 -0.016 0.009 -0.004
H27 -0.001 -0.007 -0.003
H28 0.000 -0.005 -0.004
H29 -0.008 -0.018 0.001
H30 0.008 -0.004 0.001
H31 -0.004 -0.007 -0.004
H32 0.000 -0.001 0.001

Work:
N1 0.000
C2 0.000
C3 0.000
C4 0.000
C5 0.000
C6 0.000
C7 0.252
C8 0.000
C9 0.000
C10 0.000
C11 0.000
C12 0.000
C13 0.000
N14 0.000
C15 0.000
C16 0.000
C17 0.000
C18 0.000
H19 0.000
H20 0.000
H21 0.000
H22 0.000
H23 0.000
H24 0.000
H25 0.000
H26 0.000
H27 0.000
H28 0.000
H29 0.000
H30 0.000
H31 0.000
H32 0.000

Sum of the work: 0.252 eV. Energy above the relaxed shape: 0.237 eV